Calculated positions (Å) and forces (eV/Å, ±0.009), distorted molecules. Atoms in the order of the SMILES, hydrogens last

Fc1ccc([C@@H](Br)CCc2cccs2)cc1

Energy above the relaxed shape: 8.174 eV

{"atoms": ["F", "C", "C", "C", "C", "C", "Br", "C", "C", "C", "C", "C", "C", "S", "C", "C", "H", "H", "H", "H", "H", "H", "H", "H", "H", "H", "H", "H"],
 "positions": [[3.549, -1.615, 2.789], [2.392, -1.173, 2.382], [1.802, -0.2, 3.005], [0.504, 0.506, 2.449], [-0.068, -0.317, 1.516], [-1.435, 0.136, 0.879], [-2.782, -0.111, 2.164], [-1.565, 1.587, 0.36], [-0.383, 1.849, -0.672], [-0.444, 0.992, -1.846], [0.364, -0.032, -2.264], [-0.189, -0.665, -3.484], [-1.269, -0.257, -3.866], [-2.125, 1.013, -2.913], [0.637, -1.37, 0.768], [1.729, -1.911, 1.401], [2.144, 0.432, 3.86], [0.004, 0.965, 2.87], [-1.641, -0.636, 0.132], [-1.221, 2.154, 1.367], [-2.406, 1.715, 0.143], [0.77, 1.721, -0.261], [-0.501, 2.926, -0.972], [1.342, -0.149, -1.925], [0.529, -1.335, -4.036], [-1.989, -0.656, -4.727], [0.137, -1.987, -0.042], [2.174, -2.861, 0.941]],
 "forces": [[1.699, -0.73, 0.674], [-0.193, -2.277, -0.895], [-4.262, 7.545, 1.796], [17.158, -19.216, -11.53], [-0.895, 1.389, -3.903], [1.511, -1.059, -0.516], [-1.265, -0.264, 1.19], [16.464, -2.593, 6.372], [1.107, 1.584, 1.033], [-1.987, -1.256, -1.371], [-2.916, 1.79, -1.612], [10.614, -3.426, 3.019], [-11.965, 2.52, -4.796], [3.858, -1.147, 1.043], [-1.789, -0.633, 1.766], [0.919, -1.316, -2.835], [0.583, -1.29, -0.754], [-14.116, 14.706, 13.087], [-0.188, 0.481, -0.239], [-1.258, -0.556, -2.405], [-12.518, 2.635, -3.902], [-3.164, 0.341, -0.375], [0.37, -0.862, 0.169], [1.292, -0.416, 0.672], [-1.34, 0.405, 0.515], [2.132, 0.873, 1.744], [0.496, 1.193, 1.077], [-0.344, 1.58, 0.976]]}

CP(C)C/N=C\c1ccc(F)cc1

Energy above the relaxed shape: 5.317 eV

{"atoms": ["C", "P", "C", "C", "N", "C", "C", "C", "C", "C", "F", "C", "C", "H", "H", "H", "H", "H", "H", "H", "H", "H", "H", "H", "H", "H"],
 "positions": [[-0.117, -3.758, -0.476], [0.383, -2.107, 0.435], [0.325, -2.701, 2.181], [-0.945, -1.027, 0.253], [-1.266, -0.613, -1.175], [-0.769, 0.391, -1.655], [-0.212, 1.58, -0.911], [1.015, 1.379, -0.191], [1.618, 2.435, 0.504], [1.146, 3.757, 0.108], [1.69, 4.86, 0.607], [-0.028, 3.807, -0.835], [-0.596, 2.728, -1.223], [0.403, -4.544, -0.207], [-1.132, -4.008, -0.02], [-0.289, -3.528, -1.389], [-0.688, -3.06, 2.358], [1.077, -3.38, 2.521], [0.502, -1.817, 2.73], [-1.859, -1.524, 0.649], [-0.685, -0.136, 0.78], [-1.283, 0.381, -2.697], [1.307, 0.507, 0.038], [2.374, 2.41, 0.996], [-0.389, 4.859, -0.98], [-1.485, 2.904, -2.007]],
 "forces": [[-3.918, 3.841, 6.781], [4.097, -3.601, -1.231], [-1.369, 0.591, -0.964], [-3.594, 0.907, -1.146], [-0.251, -5.823, 3.554], [-1.549, 3.235, -2.41], [5.068, -9.299, 0.5], [-3.332, 6.639, 0.01], [-9.493, 3.49, -7.922], [-2.456, -3.051, -1.435], [-0.145, -0.07, -0.195], [5.323, 7.686, 5.086], [-7.314, 4.061, -6.019], [3.353, -3.477, 0.723], [0.786, 0.386, -0.564], [-0.572, 0.964, -6.298], [0.06, -0.211, 0.448], [0.401, -0.672, -0.481], [-0.107, 1.06, 1.001], [0.211, 0.707, -0.126], [-0.108, 0.551, 0.99], [1.74, 1.62, 0.976], [2.212, -6.564, 1.098], [8.9, -0.922, 6.082], [0.263, -1.297, -0.32], [1.797, -0.75, 1.861]]}

CS/C(O)=C/C(=O)CC(=O)O

Energy above the relaxed shape: 0.539 eV

{"atoms": ["C", "S", "C", "O", "C", "C", "O", "C", "C", "O", "O", "H", "H", "H", "H", "H", "H", "H", "H"],
 "positions": [[3.263, -2.453, 0.017], [1.576, -2.566, -0.566], [1.001, -1.036, -0.104], [1.836, -0.123, 0.473], [-0.365, -0.622, -0.358], [-0.8, 0.668, -0.009], [-0.082, 1.424, 0.569], [-2.257, 0.955, -0.279], [-2.82, 2.343, 0.081], [-3.991, 2.557, -0.17], [-2.0, 3.182, 0.676], [3.692, -3.443, -0.271], [3.312, -2.256, 1.084], [3.805, -1.643, -0.54], [1.299, 0.662, 0.643], [-0.978, -1.352, -0.843], [-2.43, 0.807, -1.322], [-2.872, 0.229, 0.239], [-1.141, 2.75, 0.79]],
 "forces": [[1.079, -0.005, -1.02], [0.061, -0.149, 0.105], [-2.293, 3.504, 0.347], [0.418, -2.928, -0.894], [3.105, -1.992, -0.063], [-2.772, -3.257, -1.331], [2.442, 3.777, 2.12], [0.129, 0.922, 0.389], [-1.261, -1.204, -0.568], [1.29, 0.338, 0.385], [-0.504, 0.831, 0.134], [-0.16, 0.848, 0.496], [-0.008, -0.206, -0.063], [-0.512, -0.815, 0.564], [-0.731, 0.84, 0.147], [-0.445, -0.049, -0.143], [-0.252, -0.101, -0.732], [-0.026, -0.157, 0.109], [0.444, -0.199, 0.017]]}

CC(C)/C(=C\C1CC1)C1CC1

Energy above the relaxed shape: 0.333 eV

{"atoms": ["C", "C", "C", "C", "C", "C", "C", "C", "C", "C", "C", "H", "H", "H", "H", "H", "H", "H", "H", "H", "H", "H", "H", "H", "H", "H", "H", "H", "H"],
 "positions": [[-2.272, -0.758, 0.637], [-1.135, -0.513, -0.392], [-1.731, 0.097, -1.697], [-0.032, 0.33, 0.18], [1.254, -0.032, 0.172], [1.732, -1.307, -0.468], [2.958, -2.01, 0.18], [1.6, -2.638, 0.288], [-0.455, 1.649, 0.754], [-0.617, 2.842, -0.102], [0.504, 2.803, 0.946], [-2.814, 0.142, 0.839], [-3.007, -1.47, 0.206], [-1.878, -1.171, 1.526], [-0.699, -1.48, -0.626], [-2.14, 1.044, -1.463], [-2.444, -0.616, -2.104], [-0.908, 0.212, -2.461], [1.95, 0.628, 0.581], [1.657, -1.377, -1.53], [3.342, -1.556, 1.046], [3.67, -2.458, -0.453], [1.396, -3.524, -0.287], [1.088, -2.596, 1.263], [-1.19, 1.532, 1.564], [-0.329, 2.752, -1.151], [-1.421, 3.538, 0.092], [1.518, 2.679, 0.526], [0.441, 3.397, 1.82]],
 "forces": [[-0.158, -0.453, -1.935], [-0.63, -0.057, -0.115], [2.037, -1.41, -0.136], [-0.255, 0.772, 0.119], [-1.07, -1.522, -1.077], [1.001, -0.618, 1.703], [-1.888, 0.381, -0.772], [-0.356, 0.739, 0.449], [-0.057, -0.685, 1.128], [0.365, 0.85, -0.162], [0.447, -0.952, -1.777], [-0.238, 0.607, 0.262], [0.456, 0.307, 0.249], [0.341, -0.389, 1.079], [-0.03, -0.143, -0.121], [-0.684, 0.889, -0.085], [-0.286, 0.281, -0.019], [-0.849, 0.047, 0.747], [1.17, 0.795, 0.606], [0.01, -0.018, -0.504], [0.401, 0.52, 0.873], [0.653, -0.442, -0.64], [-0.011, -0.113, -0.124], [0.362, -0.021, -0.634], [0.294, 0.199, -0.419], [-0.007, 0.067, 0.415], [-0.106, -0.155, -0.064], [-0.716, 0.113, 0.423], [-0.197, 0.413, 0.533]]}

CC(=O)C[C@@H]1C[C@H]1/C=C/[SiH3]

Energy above the relaxed shape: 0.280 eV

{"atoms": ["C", "C", "O", "C", "C", "C", "C", "C", "C", "Si", "H", "H", "H", "H", "H", "H", "H", "H", "H", "H", "H", "H", "H", "H"],
 "positions": [[3.642, 1.125, -0.406], [2.347, 0.491, 0.033], [1.835, 0.75, 1.099], [1.726, -0.547, -0.83], [0.349, -0.928, -0.517], [-0.601, -1.514, -1.523], [-0.834, -0.129, -0.963], [-1.981, 0.123, -0.058], [-1.91, 0.171, 1.28], [-3.393, 0.489, 2.339], [4.353, 0.361, -0.719], [4.059, 1.715, 0.404], [3.458, 1.766, -1.268], [2.405, -1.359, -0.994], [1.715, -0.06, -1.932], [0.285, -1.335, 0.482], [-1.259, -2.302, -1.186], [-0.275, -1.593, -2.551], [-0.625, 0.675, -1.66], [-2.938, 0.282, -0.549], [-0.931, 0.041, 1.734], [-3.209, 1.704, 3.16], [-4.571, 0.669, 1.465], [-3.646, -0.637, 3.261]],
 "forces": [[-0.102, -0.012, -0.123], [0.151, -0.248, 0.821], [-0.044, 0.444, 0.342], [0.256, 1.964, -4.281], [-0.67, -0.527, 0.982], [0.123, 0.006, -0.034], [0.095, 0.034, -0.022], [0.008, -0.003, 0.026], [0.01, 0.011, -0.003], [-0.014, 0.007, -0.007], [-0.004, -0.01, -0.004], [-0.041, -0.026, -0.003], [0.018, 0.024, -0.023], [0.413, -0.73, 0.246], [0.075, -0.877, 2.022], [-0.33, -0.076, 0.063], [0.03, 0.011, 0.004], [0.001, 0.016, 0.01], [0.017, 0.002, -0.017], [0.007, -0.001, -0.006], [-0.002, -0.003, -0.003], [-0.001, 0.003, 0.003], [0.006, -0.002, 0.006], [0.0, -0.006, 0.003]]}

C=C[C@@H](Cl)OC(=O)COc1ccccc1

Energy above the relaxed shape: 10.332 eV

{"atoms": ["C", "C", "C", "Cl", "O", "C", "O", "C", "O", "C", "C", "C", "C", "C", "C", "H", "H", "H", "H", "H", "H", "H", "H", "H", "H", "H"],
 "positions": [[-1.768, 2.732, -0.957], [-2.764, 1.74, -1.041], [-2.619, 0.546, -0.438], [-2.206, -0.682, -1.629], [-1.383, 0.39, 0.586], [-1.535, -0.466, 1.52], [-2.473, -1.243, 1.63], [-0.312, -0.437, 2.364], [0.82, 0.236, 1.717], [1.39, -0.325, 0.786], [1.011, -1.515, 0.094], [1.677, -2.082, -1.136], [3.153, -1.527, -1.603], [3.148, -0.32, -0.733], [2.681, 0.393, 0.54], [-0.886, 2.648, -0.119], [-1.866, 3.77, -1.248], [-3.387, 1.968, -1.682], [-3.409, 0.143, -0.001], [-0.013, -1.438, 2.533], [-0.58, -0.014, 3.272], [0.15, -2.127, 0.56], [1.519, -2.899, -1.611], [3.384, -1.786, -2.403], [4.081, 0.429, -1.196], [2.751, 1.319, 0.522]],
 "forces": [[0.475, -1.525, 3.668], [9.351, 6.226, 3.904], [5.112, -4.595, 1.37], [0.115, -0.718, -0.839], [-2.471, 3.405, -3.504], [-1.506, -2.196, -0.032], [0.853, 0.763, 0.559], [1.214, -0.544, -1.671], [-5.639, 2.09, 6.633], [6.093, -1.452, -4.464], [0.089, -2.162, -1.592], [5.087, 7.209, 4.861], [-11.998, 5.625, 18.546], [6.734, 3.558, -2.466], [-3.474, -14.035, -5.764], [-2.201, -0.22, -2.378], [-0.347, -0.353, -0.805], [-6.786, 1.27, -5.802], [-3.39, -1.465, 2.499], [0.234, -1.067, 0.366], [0.137, 1.291, 1.638], [1.29, 1.104, -1.251], [-2.462, -5.48, -2.573], [4.735, -3.304, -12.65], [-2.279, -1.749, 1.244], [1.037, 8.322, 0.498]]}

O=C(O)C[C@@H](O)/C=C/C(=O)C1CC1

Energy above the relaxed shape: 1.385 eV

{"atoms": ["O", "C", "O", "C", "C", "O", "C", "C", "C", "O", "C", "C", "C", "H", "H", "H", "H", "H", "H", "H", "H", "H", "H", "H", "H"],
 "positions": [[3.12, 3.287, -1.399], [2.141, 3.535, -0.715], [1.91, 4.877, -0.267], [0.961, 2.71, -0.329], [1.101, 1.337, -1.029], [2.2, 0.679, -0.633], [-0.125, 0.453, -0.752], [-0.098, -0.641, -0.049], [-1.285, -1.446, 0.161], [-2.467, -1.027, -0.136], [-1.131, -2.682, 0.891], [-2.203, -3.154, 1.842], [-2.147, -3.846, 0.529], [2.795, 5.352, -0.471], [0.907, 2.619, 0.75], [0.046, 3.146, -0.59], [1.069, 1.449, -2.153], [3.022, 1.186, -0.971], [-1.095, 0.837, -0.898], [0.947, -1.119, 0.211], [-0.154, -3.043, 1.156], [-3.045, -2.382, 1.958], [-1.911, -3.686, 2.687], [-2.839, -3.503, -0.263], [-1.702, -4.894, 0.547]],
 "forces": [[-1.299, -0.373, 1.22], [0.16, 3.449, -0.457], [2.724, -1.143, -0.889], [1.316, -1.9, -0.402], [-2.989, 0.085, -1.198], [4.133, -0.011, -0.095], [1.24, 2.351, 0.38], [3.393, -2.898, 0.39], [-4.189, 1.599, 0.208], [3.438, -1.152, 0.516], [-0.189, -2.286, 0.17], [-2.484, 2.396, -1.46], [0.981, -0.197, -0.006], [-2.107, -0.999, 0.365], [0.32, -0.275, 0.207], [-1.126, 1.127, -0.704], [0.206, 0.432, 0.865], [-2.038, -1.145, 0.777], [-1.019, 0.667, -0.84], [-2.272, 0.997, -0.342], [0.337, 0.271, -0.218], [1.335, -1.398, -0.028], [0.479, -0.614, 1.251], [0.451, -0.64, 0.682], [-0.8, 1.662, -0.392]]}